Calculated torsional profiles (gas phase, the rest relaxed at each angle, atoms numbered as in the SMILES, hydrogens last, machine-learned potential, ±0.4 kJ/mol)

CS(=O)(=O)C#CCc1ccco1:

{"c6_c7_c8_c9_angle_degrees": 0, "energy_kj_per_mol": 0.0}
{"c6_c7_c8_c9_angle_degrees": 60, "energy_kj_per_mol": 4.3}
{"c6_c7_c8_c9_angle_degrees": 120, "energy_kj_per_mol": 0.8}
{"c6_c7_c8_c9_angle_degrees": 180, "energy_kj_per_mol": 9.0}
{"c6_c7_c8_c9_angle_degrees": 240, "energy_kj_per_mol": 0.8}
{"c6_c7_c8_c9_angle_degrees": 300, "energy_kj_per_mol": 4.3}

CC(=O)CN1C=CNC=C1:

{"c1_c2_c4_n5_angle_degrees": 0, "energy_kj_per_mol": 1.2}
{"c1_c2_c4_n5_angle_degrees": 60, "energy_kj_per_mol": 1.9}
{"c1_c2_c4_n5_angle_degrees": 120, "energy_kj_per_mol": 11.1}
{"c1_c2_c4_n5_angle_degrees": 180, "energy_kj_per_mol": 9.0}
{"c1_c2_c4_n5_angle_degrees": 240, "energy_kj_per_mol": 11.1}
{"c1_c2_c4_n5_angle_degrees": 300, "energy_kj_per_mol": 1.9}

OC1=NOCC1:

{"h7_o1_c2_n3_angle_degrees": 0, "energy_kj_per_mol": 0.0}
{"h7_o1_c2_n3_angle_degrees": 60, "energy_kj_per_mol": 20.0}
{"h7_o1_c2_n3_angle_degrees": 120, "energy_kj_per_mol": 26.2}
{"h7_o1_c2_n3_angle_degrees": 180, "energy_kj_per_mol": 19.5}
{"h7_o1_c2_n3_angle_degrees": 240, "energy_kj_per_mol": 26.2}
{"h7_o1_c2_n3_angle_degrees": 300, "energy_kj_per_mol": 20.0}

CC1(Cc2ccccc2)OCCO1:

{"c2_c3_c4_c5_angle_degrees": 0, "energy_kj_per_mol": 23.3}
{"c2_c3_c4_c5_angle_degrees": 60, "energy_kj_per_mol": 6.5}
{"c2_c3_c4_c5_angle_degrees": 120, "energy_kj_per_mol": 6.2}
{"c2_c3_c4_c5_angle_degrees": 180, "energy_kj_per_mol": 23.3}
{"c2_c3_c4_c5_angle_degrees": 240, "energy_kj_per_mol": 6.2}
{"c2_c3_c4_c5_angle_degrees": 300, "energy_kj_per_mol": 6.5}